## Computed effects of one substituent (isolated molecules, 298.15 K, machine-learned potential, ±2 kJ/mol)

### Bond dissociation enthalpy

substituent: molecule; product; bond dissociation enthalpy (kJ/mol)
ethynyl: C#Cc1ccc2ccc(CN)nc2c1; C#Cc1c[c]c2ccc(CN)nc2c1 + [H]; 473
phenyl: NCc1ccc2ccc(-c3ccccc3)cc2n1; NCc1ccc2[c]cc(-c3ccccc3)cc2n1 + [H]; 472
cyano: N#Cc1ccc2ccc(CN)nc2c1; N#Cc1c[c]c2ccc(CN)nc2c1 + [H]; 474
hydroxy: NCc1ccc2ccc(O)cc2n1; NCc1ccc2[c]cc(O)cc2n1 + [H]; 473
tert-butyl: CC(C)(C)c1ccc2ccc(CN)nc2c1; CC(C)(C)c1c[c]c2ccc(CN)nc2c1 + [H]; 471
isopropyl: CC(C)c1ccc2ccc(CN)nc2c1; CC(C)c1c[c]c2ccc(CN)nc2c1 + [H]; 471
methoxy: COc1ccc2ccc(CN)nc2c1; COc1c[c]c2ccc(CN)nc2c1 + [H]; 472
aminomethyl: NCc1ccc2ccc(CN)nc2c1; NCc1c[c]c2ccc(CN)nc2c1 + [H]; 471
carboxy: NCc1ccc2ccc(C(=O)O)cc2n1; NCc1ccc2[c]cc(C(=O)O)cc2n1 + [H]; 473
bromo: NCc1ccc2ccc(Br)cc2n1; NCc1ccc2[c]cc(Br)cc2n1 + [H]; 473
acetamido: CC(=O)Nc1ccc2ccc(CN)nc2c1; CC(=O)Nc1c[c]c2ccc(CN)nc2c1 + [H]; 472
chloro: NCc1ccc2ccc(Cl)cc2n1; NCc1ccc2[c]cc(Cl)cc2n1 + [H]; 473
vinyl: C=Cc1ccc2ccc(CN)nc2c1; C=Cc1c[c]c2ccc(CN)nc2c1 + [H]; 472
acetyl: CC(=O)c1ccc2ccc(CN)nc2c1; CC(=O)c1c[c]c2ccc(CN)nc2c1 + [H]; 472
dimethylamino: CN(C)c1ccc2ccc(CN)nc2c1; CN(C)c1c[c]c2ccc(CN)nc2c1 + [H]; 471
methylsulfonyl: CS(=O)(=O)c1ccc2ccc(CN)nc2c1; CS(=O)(=O)c1c[c]c2ccc(CN)nc2c1 + [H]; 473
mercapto: NCc1ccc2ccc(S)cc2n1; NCc1ccc2[c]cc(S)cc2n1 + [H]; 472
carbamoyl: NCc1ccc2ccc(C(N)=O)cc2n1; NCc1ccc2[c]cc(C(N)=O)cc2n1 + [H]; 473
ethyl: CCc1ccc2ccc(CN)nc2c1; CCc1c[c]c2ccc(CN)nc2c1 + [H]; 471
acetoxy: CC(=O)Oc1ccc2ccc(CN)nc2c1; CC(=O)Oc1c[c]c2ccc(CN)nc2c1 + [H]; 473

2-thienyl: C[Si](C)(C)CC(=O)Cc1cccs1; C[Si](C)(C)[CH]C(=O)Cc1cccs1 + [H]; 397
carbamoyl: C[Si](C)(C)CC(=O)CC(N)=O; C[Si](C)(C)[CH]C(=O)CC(N)=O + [H]; 401
4-chlorophenyl: C[Si](C)(C)CC(=O)Cc1ccc(Cl)cc1; C[Si](C)(C)[CH]C(=O)Cc1ccc(Cl)cc1 + [H]; 397
carboxymethyl: C[Si](C)(C)CC(=O)CCC(=O)O; C[Si](C)(C)[CH]C(=O)CCC(=O)O + [H]; 404
H: CC(=O)C[Si](C)(C)C; CC(=O)[CH][Si](C)(C)C + [H]; 397
cyanomethyl: C[Si](C)(C)CC(=O)CCC#N; C[Si](C)(C)[CH]C(=O)CCC#N + [H]; 399
ethyl: CCCC(=O)C[Si](C)(C)C; CCCC(=O)[CH][Si](C)(C)C + [H]; 399

### Deprotonation enthalpy

substituent: molecule; product; deprotonation enthalpy (kJ/mol)
phenyl: NC(=O)COC(=O)C(O)c1ccccc1; NC(=O)COC(=O)[C-](O)c1ccccc1; 1442
ethyl: CCC(O)C(=O)OCC(N)=O; CC[C-](O)C(=O)OCC(N)=O; 1484
benzyl: NC(=O)COC(=O)C(O)Cc1ccccc1; NC(=O)COC(=O)[C-](O)Cc1ccccc1; 1481
acetyl: CC(=O)C(O)C(=O)OCC(N)=O; CC(=O)[C-](O)C(=O)OCC(N)=O; 1389
mercapto: NC(=O)COC(=O)C(O)S; NC(=O)COC(=O)[C-](O)S; 1466
fluoro: NC(=O)COC(=O)C(O)F; NC(=O)COC(=O)[C-](O)F; 1509
cyano: N#CC(O)C(=O)OCC(N)=O; N#C[C-](O)C(=O)OCC(N)=O; 1383
amino: NC(=O)COC(=O)C(N)O; NC(=O)COC(=O)[C-](N)O; 1506
acetoxy: CC(=O)OC(O)C(=O)OCC(N)=O; CC(=O)O[C-](O)C(=O)OCC(N)=O; 1507
bromo: NC(=O)COC(=O)C(O)Br; NC(=O)COC(=O)[C-](O)Br; 1486
vinyl: C=CC(O)C(=O)OCC(N)=O; C=C[C-](O)C(=O)OCC(N)=O; 1426
acetamido: CC(=O)NC(O)C(=O)OCC(N)=O; CC(=O)N[C-](O)C(=O)OCC(N)=O; 1473
cyclopropyl: NC(=O)COC(=O)C(O)C1CC1; NC(=O)COC(=O)[C-](O)C1CC1; 1493
ethynyl: C#CC(O)C(=O)OCC(N)=O; C#C[C-](O)C(=O)OCC(N)=O; 1422
chloro: NC(=O)COC(=O)C(O)Cl; NC(=O)COC(=O)[C-](O)Cl; 1494
nitro: NC(=O)COC(=O)C(O)[N+](=O)[O-]; NC(=O)COC(=O)[C-](O)[N+](=O)[O-]; 1354
H: NC(=O)COC(=O)CO; NC(=O)COC(=O)[CH-]O; 1483
isopropyl: CC(C)C(O)C(=O)OCC(N)=O; CC(C)[C-](O)C(=O)OCC(N)=O; 1484
trifluoromethyl: NC(=O)COC(=O)C(O)C(F)(F)F; NC(=O)COC(=O)[C-](O)C(F)(F)F; 1439
carbamoyl: NC(=O)COC(=O)C(O)C(N)=O; NC(=O)COC(=O)[C-](O)C(N)=O; 1411